Enthalpies of homolysis, calculated (isolated molecules, 298.15 K, ±0.6 kcal/mol):

2-(4-(trifluoromethyl)phenyl)furan, FC(F)(F)c1ccc(-c2ccco2)cc1

bond: radicals formed | enthalpy of homolysis (kcal/mol)
- C-C: FC(F)(F)c1cc[c]cc1 + [c]1ccco1 | 128.1
- C-H: FC(F)(F)c1ccc(-c2c[c]co2)cc1 + hydrogen atom, [H] | 120.2
- C-H: FC(F)(F)c1ccc(-c2cc[c]o2)cc1 + hydrogen atom, [H] | 120.1
- C-H: FC(F)(F)c1ccc(-c2[c]cco2)cc1 + hydrogen atom, [H] | 119.7
- C-F: fluorine atom, [F] + F[C](F)c1ccc(-c2ccco2)cc1 | 117.5
- C-H: FC(F)(F)c1c[c]c(-c2ccco2)cc1 + hydrogen atom, [H] | 114.4
- C-H: FC(F)(F)c1[c]cc(-c2ccco2)cc1 + hydrogen atom, [H] | 114.2
- C-C: F[C](F)F + [c]1ccc(-c2ccco2)cc1 | 111.0

CSc1ccc2ccc([N+](=O)[O-])cc2n1

- C-H: CSc1ccc2ccc([N+](=O)[O-])[c]c2n1 + hydrogen atom, [H] | 117.6
- C-H: CSc1ccc2c[c]c([N+](=O)[O-])cc2n1 + hydrogen atom, [H] | 116.0
- C-H: CSc1[c]cc2ccc([N+](=O)[O-])cc2n1 + hydrogen atom, [H] | 113.8
- C-H: CSc1ccc2[c]cc([N+](=O)[O-])cc2n1 + hydrogen atom, [H] | 113.5
- C-H: CSc1c[c]c2ccc([N+](=O)[O-])cc2n1 + hydrogen atom, [H] | 112.9
- C-H: [CH2]Sc1ccc2ccc([N+](=O)[O-])cc2n1 + hydrogen atom, [H] | 95.0
- C-S: C[S] + O=[N+]([O-])c1ccc2cc[c]nc2c1 | 85.6
- C-S: methyl radical, [CH3] + O=[N+]([O-])c1ccc2ccc([S])nc2c1 | 76.7
- C-N: CSc1ccc2cc[c]cc2n1 + O=[N+][O-] | 73.1

C#CC(N)C(=O)NCCOC

- C-H: [C]#CC(N)C(=O)NCCOC + hydrogen atom, [H] | 133.4
- N-H: C#CC(N)C(=O)[N]CCOC + hydrogen atom, [H] | 110.4
- C-C: [C]#C + COCCNC(=O)[CH]N | 109.1
- N-H: C#CC([NH])C(=O)NCCOC + hydrogen atom, [H] | 102.0
- C-N: C#CC(N)[C]=O + COCC[NH] | 100.5
- C-N: C#CC(N)C([NH])=O + [CH2]COC | 99.8
- C-H: C#CC(N)C(=O)NC[CH]OC + hydrogen atom, [H] | 96.8
- C-H: C#CC(N)C(=O)NCCO[CH2] + hydrogen atom, [H] | 96.7
- C-H: C#CC(N)C(=O)N[CH]COC + hydrogen atom, [H] | 93.9
- C-O: C#CC(N)C(=O)NC[CH2] + methoxy radical, C[O] | 87.6
- C-O: C#CC(N)C(=O)NCC[O] + methyl radical, [CH3] | 84.2
- C-C: C#CC(N)C(=O)N[CH2] + [CH2]OC | 81.6
- C-H: C#C[C](N)C(=O)NCCOC + hydrogen atom, [H] | 71.8
- C-N: C#C[CH]C(=O)NCCOC + amino radical, [NH2] | 71.0
- C-C: C#C[CH]N + COCCN[C]=O | 69.5

COC(=O)CNC(=O)CC=O

- N-H: COC(=O)C[N]C(=O)CC=O + hydrogen atom, [H] | 109.5
- C-O: methoxy radical, C[O] + O=[C]CNC(=O)CC=O | 100.6
- C-H: [CH2]OC(=O)CNC(=O)CC=O + hydrogen atom, [H] | 99.8
- C-N: COC(=O)C[NH] + O=[C]CC=O | 98.6
- C-N: [CH2]C(=O)OC + [NH]C(=O)CC=O | 93.6
- C-H: COC(=O)CNC(=O)[CH]C=O + hydrogen atom, [H] | 90.0
- C-H: COC(=O)CNC(=O)C[C]=O + hydrogen atom, [H] | 89.8
- C-O: methyl radical, [CH3] + [O]C(=O)CNC(=O)CC=O | 88.7
- C-C: CO[C]=O + [CH2]NC(=O)CC=O | 85.9
- C-H: COC(=O)[CH]NC(=O)CC=O + hydrogen atom, [H] | 84.6
- C-C: COC(=O)CN[C]=O + [CH2]C=O | 80.7
- C-C: [CH2]C(=O)NCC(=O)OC + formyl radical, [CH]=O | 80.3